Tautomeric equilibria (calculated, gas phase, 298.15 K, ±0.6 kcal/mol)

{"tautomer_a": "[N-]=[N+]=NC(O)=CCC1CC1", "tautomer_b": "[N-]=[N+]=NC(=O)CCC1CC1", "delta_h_a_to_b_kcal_per_mol": -20.8, "delta_g_a_to_b_kcal_per_mol": -20.5}
{"tautomer_a": "N=C(O)c1ccc(C(O)Cc2nnon2)cc1", "tautomer_b": "NC(=O)c1ccc(C(O)Cc2nnon2)cc1", "delta_h_a_to_b_kcal_per_mol": -11.5, "delta_g_a_to_b_kcal_per_mol": -11.7}
{"tautomer_a": "C=C(O)Oc1cccc(C(=O)OCC2CC2)c1", "tautomer_b": "CC(=O)Oc1cccc(C(=O)OCC2CC2)c1", "delta_h_a_to_b_kcal_per_mol": -24.4, "delta_g_a_to_b_kcal_per_mol": -24.9}
{"tautomer_a": "CN(C)CC(O)=CC(O)OC(F)(F)F", "tautomer_b": "CN(C)CC(=O)CC(O)OC(F)(F)F", "delta_h_a_to_b_kcal_per_mol": -10.2, "delta_g_a_to_b_kcal_per_mol": -10.2}
{"tautomer_a": "CN(C)C=C(O)CC(O)OC(F)(F)F", "tautomer_b": "CN(C)CC(=O)CC(O)OC(F)(F)F", "delta_h_a_to_b_kcal_per_mol": -8.4, "delta_g_a_to_b_kcal_per_mol": -7.6}
{"tautomer_a": "C=CC=CC(O)=C1C=CC(=N)C=C1", "tautomer_b": "C=CC=CC(=O)c1ccc(N)cc1", "delta_h_a_to_b_kcal_per_mol": -24.8, "delta_g_a_to_b_kcal_per_mol": -24.7}
{"tautomer_a": "C=CC=CC(=O)C1C=CC(=N)C=C1", "tautomer_b": "C=CC=CC(=O)c1ccc(N)cc1", "delta_h_a_to_b_kcal_per_mol": -28.4, "delta_g_a_to_b_kcal_per_mol": -28.2}
{"tautomer_a": "C=CC=CC(=O)C1=CCC(=N)C=C1", "tautomer_b": "C=CC=CC(=O)c1ccc(N)cc1", "delta_h_a_to_b_kcal_per_mol": -27.8, "delta_g_a_to_b_kcal_per_mol": -27.4}
{"tautomer_a": "CS(=O)CC(Br)=C(O)O", "tautomer_b": "CS(=O)CC(Br)C(=O)O", "delta_h_a_to_b_kcal_per_mol": -13.9, "delta_g_a_to_b_kcal_per_mol": -15.2}